Enthalpies of isomers of C9H16OS, calculated (gas phase, 298.15 K, machine-learned potential, ±0.2 kcal/mol)

isomer	ΔH relative to the lowest isomer listed (kcal/mol)
C=C[C@H](CCO)C[C@@H](S)C=C	1.8
C=C[C@H](CCO)C[C@H](S)C=C	0.0